Binding of pairs of molecules (computed, gas phase, best geometry found, against the relaxed molecules far apart, machine-learned potential, ±0.004 eV)

pair: interaction energy (eV); closest contact
COCO[SiH3] with C (methane): -0.060; O···H 2.58 Å
C#CCC(=C)O with S (hydrogen sulfide): -0.128; H···S 2.53 Å
COCC=N with C1CO1 (ethylene oxide): -0.129; H···O 2.20 Å
C1CC1[C@@H]1CO1 with S (hydrogen sulfide): -0.168; O···H 2.12 Å
COCN=C=O with Fc1ccccc1 (fluorobenzene): -0.184; H···C 2.85 Å
FC/C=C/Cl with CN (methylamine): -0.188; H···N 2.31 Å
S[C@@H]1C=N1 with O (water): -0.204; N···H 2.18 Å
C/C(O)=C/CCl with N#Cc1ccccc1 (benzonitrile): -0.226; H···H 2.42 Å
CC(=C=O)CO with CS (methanethiol): -0.268; H···S 2.46 Å
c1cc[nH]c1 (pyrrole) with OC=O: -0.328; C···H 2.25 Å
C=C=CCC#N with Oc1ccccc1 (phenol): -0.359; N···H 2.22 Å
C=CCCBr with O=c1cccc[nH]1 (2-pyridone): -0.371; H···O 2.38 Å